Computed vibrations (gas phase, harmonic):

Cc1ccc(/C=N/OC(=O)CP(C)C)cc1, C12H16NO2P

Frequencies (harmonic, cm-1): 17, 26, 30, 37, 57, 70, 108, 140, 166, 176, 214, 216, 230, 253, 256, 280, 328, 340, 381, 415, 420, 469, 524, 570, 597, 649, 683, 721, 725, 728, 768, 784, 794, 831, 842, 858, 859, 924, 934, 960, 967, 974, 984, 987, 999, 1011, 1040, 1064, 1108, 1132, 1199, 1208, 1240, 1244, 1265, 1323, 1326, 1338, 1342, 1374, 1418, 1440, 1454, 1462, 1468, 1479, 1482, 1496, 1500, 1555, 1613, 1663, 1669, 1822, 3029, 3033, 3040, 3079, 3107, 3116, 3118, 3123, 3128, 3129, 3131, 3142, 3171, 3177, 3188, 3206
Zero-point energy: 7.002 eV
Entropy at 298.15 K (vibrations below 60 cm^-1 counted as 60): 570.0 J/(mol K)
Rotational constants (GHz): 1.466, 0.153, 0.150

CC(C)(C)c1cc(C(=O)O)n[nH]1, C8H12N2O2

Frequencies (harmonic, cm-1): 22, 73, 118, 124, 202, 229, 233, 273, 284, 295, 340, 344, 431, 434, 468, 547, 552, 606, 632, 663, 724, 744, 791, 847, 849, 949, 959, 966, 1001, 1022, 1051, 1056, 1104, 1178, 1221, 1240, 1250, 1268, 1328, 1364, 1404, 1407, 1431, 1447, 1475, 1487, 1489, 1493, 1511, 1513, 1518, 1525, 1606, 1838, 3030, 3032, 3038, 3103, 3108, 3116, 3117, 3121, 3122, 3288, 3671, 3718
Zero-point energy: 5.417 eV
Entropy at 298.15 K (vibrations below 60 cm^-1 counted as 60): 445.9 J/(mol K)
Rotational constants (GHz): 2.265, 0.496, 0.446